Geometry (calculated, gas phase, Å, at the energy minimum)

**COCC/C(=N\C[C@@H]1CO1)OC, C8H15NO3**

27
C8H15NO3
C 1.5614 3.0563 -0.7312
O 1.1671 1.7507 -0.3799
C 1.2701 0.8674 -1.4763
C 0.7644 -0.4949 -1.0444
C -0.7103 -0.4753 -0.7487
N -1.3234 -0.4077 0.3573
C -0.5577 -0.3196 1.5885
C -0.3770 -1.6783 2.1964
C 0.7795 -1.9802 3.0340
O 0.7148 -2.4527 1.6837
O -1.4063 -0.5288 -1.9078
C -2.8230 -0.4566 -1.7795
H 1.4585 3.6774 0.1537
H 0.9284 3.4568 -1.5287
H 2.6028 3.0775 -1.0673
H 0.6798 1.2433 -2.3195
H 2.3150 0.7933 -1.7990
H 1.3207 -0.8480 -0.1805
H 0.9250 -1.2001 -1.8592
H 0.4174 0.1538 1.4589
H -1.1309 0.2949 2.2849
H -1.2842 -2.2543 2.3412
H 1.5175 -1.2068 3.2084
H 0.7103 -2.7511 3.7899
H -3.2079 -0.4993 -2.7929
H -3.1151 0.4716 -1.2929
H -3.1972 -1.2897 -1.1892

Rotational constants (GHz): 0.988, 0.656, 0.468

**CSCc1ncccc1C(=O)O, C8H9NO2S**

21
C8H9NO2S
C -2.7299 1.1292 0.2185
S -2.4019 -0.5704 0.7157
C -0.8458 -0.3168 1.6074
C 0.2527 0.1277 0.6889
N 0.5864 1.4183 0.7910
C 1.5158 1.9085 -0.0345
C 2.1457 1.1578 -1.0140
C 1.7994 -0.1796 -1.1307
C 0.8508 -0.7158 -0.2662
C 0.5137 -2.1600 -0.3563
O 0.0407 -2.8343 0.5221
O 0.8282 -2.6777 -1.5625
H -3.6875 1.1227 -0.2967
H -1.9625 1.4978 -0.4581
H -2.7925 1.7804 1.0874
H -0.6218 -1.2725 2.0694
H -0.9856 0.4479 2.3678
H 1.7585 2.9545 0.1009
H 2.8843 1.6053 -1.6617
H 2.2592 -0.8106 -1.8759
H 0.5921 -3.6124 -1.5127

Rotational constants (GHz): 0.981, 0.812, 0.518

**C=C(C)/C=C(/C)C1CC1, C9H14**

23
C9H14
C -0.7844 2.2466 0.1726
C -0.2356 1.5335 1.1643
C -0.4901 1.8716 2.6065
C 0.6938 0.4155 0.9387
C 0.6042 -0.5701 0.0273
C 1.6758 -1.6200 -0.0404
C -0.5342 -0.6883 -0.9142
C -0.7994 -1.9593 -1.6798
C -0.2863 -0.7526 -2.4047
H -1.4517 3.0705 0.3869
H -0.5616 2.0360 -0.8634
H -0.9329 1.0232 3.1295
H -1.1548 2.7274 2.7018
H 0.4482 2.1044 3.1128
H 1.5341 0.3769 1.6263
H 1.2887 -2.5953 0.2572
H 2.0658 -1.7257 -1.0548
H 2.5058 -1.3648 0.6141
H -1.4115 -0.1284 -0.6268
H -1.8319 -2.2363 -1.8251
H -0.1222 -2.7885 -1.5489
H -0.9619 -0.2073 -3.0459
H 0.7419 -0.7688 -2.7340

Rotational constants (GHz): 2.784, 1.004, 0.824

**CC(=O)OCOC(=N)Cc1ccc([N+](=O)[O-])cc1, C11H12N2O5**

30
C11H12N2O5
C 0.1733 0.2787 -2.8954
C 0.3076 1.4718 -2.0031
O -0.5474 2.2836 -1.7737
O 1.5481 1.5151 -1.4474
C 1.7376 2.5277 -0.4779
O 1.0710 2.1722 0.7106
C 1.6738 1.2383 1.4924
N 2.8996 0.9583 1.3684
C 0.6484 0.6214 2.4088
C -0.2411 -0.2994 1.6081
C -1.2595 0.2197 0.8061
C -2.0275 -0.6168 0.0087
C -1.7633 -1.9780 0.0292
N -2.5628 -2.8689 -0.8210
O -3.4295 -2.3605 -1.5166
O -2.3097 -4.0644 -0.7848
C -0.7664 -2.5271 0.8194
C -0.0060 -1.6741 1.6078
H 0.1847 -0.6187 -2.2770
H -0.7617 0.3357 -3.4409
H 1.0170 0.2211 -3.5784
H 2.8073 2.5930 -0.3221
H 1.2854 3.4573 -0.8027
H 3.1695 0.2438 2.0346
H 1.1546 0.0712 3.1990
H 0.0580 1.4193 2.8585
H -1.4348 1.2856 0.7824
H -2.8102 -0.2301 -0.6245
H -0.5976 -3.5921 0.8058
H 0.7816 -2.0838 2.2256

Rotational constants (GHz): 0.662, 0.296, 0.235